Isomers, calculated (isolated molecules, 298.15 K, ±0.9 kJ/mol):

**C8H12F2O2**

isomer	enthalpy above the lowest of these (kJ/mol)
C=C[C@@H](COC)O/C=C/C(F)F	0.0
C=C[C@@H](COC)O/C=C\C(F)F	3.0

**C12H19F3N2O2**

isomer	enthalpy above the lowest of these (kJ/mol)
CC(=O)NCN[C@@H]1CC[C@@H]2CC[C@H](C(F)(F)F)[C@H]2O1	0.0
CC(=O)NCN[C@@H]1CC[C@@H]2CC[C@H](C(F)(F)F)[C@@H]2O1	2.4
CC(=O)NCN[C@@H]1CC[C@@H]2CC[C@@H](C(F)(F)F)[C@@H]2O1	14.6
CC(=O)NCN[C@@H]1CC[C@@H]2CC[C@@H](C(F)(F)F)[C@H]2O1	16.6

**C7H8O5**

isomer	enthalpy above the lowest of these (kJ/mol)
C=CO[C@@H](/C=C/C(=O)O)C(=O)O	0.0
C=CO[C@@H](/C=C\C(=O)O)C(=O)O	6.6